Calculated positions (Å) and forces (eV/Å, ±0.009), one bond to hydrogen stretched or pressed. Atoms in the order of the SMILES, hydrogens last

molecule            bond    relaxed length (Å)  length (Å)  force on H, away from its neighbour (eV/Å)  energy above the relaxed shape (eV)
COCC[C@H](Br)C1CC1  C9–H22  1.081               0.995       3.849                                       0.152

**COCC[C@H](Br)C1CC1**

atom x y z Fx Fy Fz
C1 -2.001 0.763 1.978 -0.013 -0.010 0.010
O2 -1.673 0.473 0.640 0.003 -0.010 -0.020
C3 -1.250 -0.866 0.490 0.011 0.020 0.008
C4 -0.902 -1.104 -0.965 0.025 0.000 0.007
C5 0.176 -0.155 -1.460 -0.003 0.033 0.004
Br6 0.449 -0.496 -3.382 -0.002 0.000 0.001
C7 1.484 -0.277 -0.752 0.040 -0.044 0.041
C8 1.722 0.600 0.453 -0.006 -0.020 -0.013
C9 2.461 0.856 -0.829 1.033 -2.940 2.004
H10 -1.134 0.628 2.633 0.002 0.001 0.004
H11 -2.810 0.118 2.333 0.006 0.013 0.004
H12 -2.324 1.799 2.018 0.001 -0.008 0.000
H13 -2.052 -1.548 0.796 -0.007 -0.011 0.004
H14 -0.384 -1.056 1.135 -0.004 0.002 -0.004
H15 -0.560 -2.134 -1.083 -0.004 -0.001 -0.002
H16 -1.797 -0.982 -1.573 -0.018 0.004 -0.015
H17 -0.178 0.873 -1.424 0.000 -0.018 -0.004
H18 1.897 -1.277 -0.723 -0.011 -0.003 0.009
H19 2.271 0.178 1.281 -0.004 -0.013 0.013
H20 0.929 1.282 0.724 0.016 0.000 -0.005
H21 3.511 0.613 -0.870 -0.001 -0.052 0.040
H22 2.190 1.645 -1.371 -1.064 3.055 -2.086